A relaxed molecule, calculated positions (Å). Atoms in no particular order

atom  x (Å)   y (Å)   z (Å)
C1    -2.403  1.662   0.942
C2    1.799   -0.071  -1.665
P3    0.359   -0.913  -0.898
C4    1.241   -1.768  0.465
H5    2.371   0.500   -0.932
H6    2.453   -0.817  -2.116
H7    0.534   -2.279  1.114
H8    -0.425  1.351   -0.784
H9    1.836   -1.075  1.062
C10   -0.338  0.564   -0.032
C11   -1.723  0.364   0.538
Cl12  -1.724  -0.681  1.997
H13   -3.282  1.541   1.596
H14   0.335   0.936   0.744
H15   1.904   -2.514  0.028
H16   -2.371  -0.144  -0.180
H17   1.459   0.600   -2.454
O18   -2.025  2.744   0.574

SMILES: CP(C)C[C@@H](Cl)C=O